Calculated geometry (isolated molecules, Å, at the energy minimum)

O=C1O[C@H](C(=O)O)C[C@@H]1CO, C6H8O5

19
C6H8O5
H 1.68 0.04 -0.25
H -0.68 -1.59 1.07
C -0.22 -1.11 -1.59
H 0.04 0.85 -2.37
H 1.39 1.73 -0.67
C 0.92 0.80 -0.36
H 0.77 -2.51 -2.33
H 0.32 1.95 1.40
H -0.53 0.02 2.72
O 0.21 -1.40 1.38
O -1.10 -1.82 -1.18
O 0.84 -1.55 -2.27
C 0.10 1.00 0.91
O -2.31 1.35 1.06
H 1.22 -0.02 2.43
C -1.34 1.10 0.42
C -0.14 0.39 -1.40
C 0.24 -0.10 1.95
O -1.39 0.86 -0.92

Rotational constants (GHz): 1.646, 0.999, 0.866

CC#C[C@H](O)[C@H](O)CCC(C)=O, C9H14O3

26
C9H14O3
H 0.02 0.55 2.48
C -0.13 1.81 0.75
H 0.11 -1.47 0.84
H 1.07 1.80 -0.77
C -1.18 1.00 0.11
H -0.83 -2.11 -1.43
H 2.23 -0.38 2.07
H 1.73 -2.03 0.50
C 1.07 -1.15 0.43
H -2.89 -0.58 -2.09
H 1.86 2.56 1.91
C 0.70 1.03 1.78
O 0.72 2.47 -0.17
C 0.19 -1.99 -1.82
O 1.44 1.98 2.54
H 0.70 -2.94 -1.68
C 1.68 0.00 1.21
C -3.15 -0.37 -1.05
H 0.15 -1.74 -2.87
H -0.62 2.61 1.31
H 2.40 0.52 0.58
C 0.89 -0.91 -1.05
C -2.07 0.38 -0.40
H -3.32 -1.32 -0.55
O 1.31 0.09 -1.61
H -4.07 0.20 -1.04

Rotational constants (GHz): 1.146, 0.740, 0.574